Calculated bond lengths and angles of OC/C=C/F (isolated molecules, atoms numbered as in the SMILES, hydrogens last)

| bond | length (Å) |
| --- | --- |
| O1-C2 | 1.421 |
| C2-C3 | 1.493 |
| C3=C4 | 1.325 |
| C4-F5 | 1.340 |
| O1-H6 | 0.959 |
| C2-H7 | 1.094 |
| C2-H8 | 1.088 |
| C3-H9 | 1.082 |
| C4-H10 | 1.081 |

| angle | value (degrees) |
| --- | --- |
| O1-C2-C3 | 112.1 |
| C2-C3-C4 | 121.2 |
| C3-C4-F5 | 122.0 |